Calculated effects of one substituent (gas phase, 298.15 K, ±2 kJ/mol)

Bond dissociation enthalpy

substituent,molecule,product,bond dissociation enthalpy (kJ/mol)
4-methylphenyl,Cc1ccc(C(Cl)CCP(C)C)cc1,Cc1ccc([C](Cl)CCP(C)C)cc1 + [H],362
silyl,CP(C)CCC([SiH3])Cl,CP(C)CC[C]([SiH3])Cl + [H],385
dimethylphosphino,CP(C)CCC(Cl)P(C)C,CP(C)CC[C](Cl)P(C)C + [H],391
methylsulfonyl,CP(C)CCC(Cl)S(C)(=O)=O,CP(C)CC[C](Cl)S(C)(=O)=O + [H],405
H,CP(C)CCCCl,CP(C)CC[CH]Cl + [H],409
fluoro,CP(C)CCC(F)Cl,CP(C)CC[C](F)Cl + [H],410

substituent,molecule,product,bond dissociation enthalpy (kJ/mol)
2-hydroxyethyl,CSCC(=O)SCCCO,CS[CH]C(=O)SCCCO + [H],345
methylsulfonyl,CSCC(=O)SCS(C)(=O)=O,CS[CH]C(=O)SCS(C)(=O)=O + [H],353
cyclopropyl,CSCC(=O)SCC1CC1,CS[CH]C(=O)SCC1CC1 + [H],354
H,CSCC(=O)SC,CS[CH]C(=O)SC + [H],354
methoxymethyl,COCCSC(=O)CSC,COCCSC(=O)[CH]SC + [H],354
4-chlorophenyl,CSCC(=O)SCc1ccc(Cl)cc1,CS[CH]C(=O)SCc1ccc(Cl)cc1 + [H],354
carboxymethyl,CSCC(=O)SCCC(=O)O,CS[CH]C(=O)SCCC(=O)O + [H],355
4-cyanophenyl,CSCC(=O)SCc1ccc(C#N)cc1,CS[CH]C(=O)SCc1ccc(C#N)cc1 + [H],359

Deprotonation enthalpy

substituent,molecule,product,deprotonation enthalpy (kJ/mol)
nitro,C=CCCC(C=C)[N+](=O)[O-],C=CCC[C-](C=C)[N+](=O)[O-],1427
formyl,C=CCCC(C=C)C=O,C=CCC[C-](C=C)C=O,1455
carboxy,C=CCCC(C=C)C(=O)O,C=CCC[C-](C=C)C(=O)O,1467
acetyl,C=CCCC(C=C)C(C)=O,C=CCC[C-](C=C)C(C)=O,1468
methylsulfonyl,C=CCCC(C=C)S(C)(=O)=O,C=CCC[C-](C=C)S(C)(=O)=O,1472
methoxycarbonyl,C=CCCC(C=C)C(=O)OC,C=CCC[C-](C=C)C(=O)OC,1477
cyano,C=CCCC(C#N)C=C,C=CCC[C-](C#N)C=C,1477
carbamoyl,C=CCCC(C=C)C(N)=O,C=CCC[C-](C=C)C(N)=O,1486